# Acidities (computed, gas phase, 298.15 K, machine-learned potential, ±2 kJ/mol)

## CC(=O)OC1CC1=O

| ion formed | atom | deprotonation enthalpy (kJ/mol) |
| --- | --- | --- |
| CC(=O)OC1[CH-]C1=O | C | 1442 |
| CC(=O)O[C-]1CC1=O | C | 1500 |
| [CH2-]C(=O)OC1CC1=O | C | 1511 |

## O=C(C=CBr)CC(F)(F)F

| ion formed | atom | deprotonation enthalpy (kJ/mol) |
| --- | --- | --- |
| O=C(C=CBr)[CH-]C(F)(F)F | C | 1417 |

## CC(C)CNCC#N

| ion formed | atom | deprotonation enthalpy (kJ/mol) |
| --- | --- | --- |
| CC(C)CN[CH-]C#N | C | 1560 |
| CC(C)C[N-]CC#N | N | 1561 |

## CN(C)C1CC(=O)N(CO)C1

| ion formed | atom | deprotonation enthalpy (kJ/mol) |
| --- | --- | --- |
| CN(C)C1CC(=O)N(C[O-])C1 | O | 1518 |
| CN(C)C1[CH-]C(=O)N(CO)C1 | C | 1532 |